## Bond dissociation enthalpy by substituent (calculated, gas phase, 298.15 K, ±0.5 kcal/mol)

substituent: molecule; product; bond dissociation enthalpy (kcal/mol)
propynyl: CC#CC(C)Cl; CC#C[CH]C + [Cl]; 71.2
4-pyridyl: CC(Cl)c1ccncc1; C[CH]c1ccncc1 + [Cl]; 72.2
4-aminophenyl: CC(Cl)c1ccc(N)cc1; C[CH]c1ccc(N)cc1 + [Cl]; 72.3
4-methylphenyl: Cc1ccc(C(C)Cl)cc1; C[CH]c1ccc(C)cc1 + [Cl]; 72.4
fluoromethyl: CC(Cl)CF; C[CH]CF + [Cl]; 84.9

tert-butyl: CC(NC(=O)c1ccccc1)C(C)(C)C; CC(NC(=O)c1c[c]ccc1)C(C)(C)C + [H]; 112.7
acetyl: CC(=O)C(C)NC(=O)c1ccccc1; CC(=O)C(C)NC(=O)c1c[c]ccc1 + [H]; 112.7
chloro: CC(Cl)NC(=O)c1ccccc1; CC(Cl)NC(=O)c1c[c]ccc1 + [H]; 112.9
acetoxy: CC(=O)OC(C)NC(=O)c1ccccc1; CC(=O)OC(C)NC(=O)c1c[c]ccc1 + [H]; 113.0
methylsulfonyl: CC(NC(=O)c1ccccc1)S(C)(=O)=O; CC(NC(=O)c1c[c]ccc1)S(C)(=O)=O + [H]; 113.0

2-thienyl: NCCC(O)c1cccs1; NCC[C](O)c1cccs1 + [H]; 78.9
trimethylsilyl: C[Si](C)(C)C(O)CCN; C[Si](C)(C)[C](O)CCN + [H]; 86.9
ethyl: CCC(O)CCN; CC[C](O)CCN + [H]; 92.5
H: NCCCO; NCC[CH]O + [H]; 92.9
hydroxy: NCCC(O)O; NCC[C](O)O + [H]; 93.9